Calculated dissociation curves of OCC[C@@H]1CN1 and Fc1ccccc1, C···C (gas phase, molecules kept rigid in the shapes that they have in contact, zero with the same shapes far apart, ±0.4 kJ/mol)

distance (Å)	interaction energy (kJ/mol)
2.96	-9
3.16	-20
3.36	-22
3.56	-21
3.76	-18
4.06	-14
4.36	-11
4.86	-7
5.36	-4
6.36	-2
7.36	-1
9.36	0